# Tautomeric equilibria (computed, gas phase, 298.15 K, from a machine-learned potential, ±0.4 kcal/mol)

| tautomer A | tautomer B | ΔH (A to B) (kcal/mol) | ΔG (A to B) (kcal/mol) | B at equilibrium (%) |
| --- | --- | --- | --- | --- |
| NCCC=S | NCC=CS | -0.9 | -0.5 | 70 |
| CC(O)=CC(C)(N)O | CC(=O)CC(C)(N)O | -9.5 | -9.9 | >99 |
| C=C(O)CC(C)(N)O | CC(=O)CC(C)(N)O | -11.4 | -12.3 | >99 |
| Cc1cnc(Cl)[nH]1 | Cc1c[nH]c(Cl)n1 | -0.5 | -0.5 | 71 |
| CC1CCC(=CO)CC1 | CC1CCC(C=O)CC1 | -7.9 | -8.0 | >99 |
| COC(C)(O)C=C(O)O | COC(C)(O)CC(=O)O | -22.8 | -22.7 | >99 |
| CSc1ncc(C)[nH]1 | CSc1nc(C)c[nH]1 | -0.6 | -0.6 | 74 |
| CN1CCC(=CO)CC1 | CN1CCC(C=O)CC1 | -7.9 | -8.0 | >99 |